# Enthalpies of homolysis (computed, isolated molecules, 298.15 K, ±0.019 eV)

## C=CCC(=O)OCF

| bond | radicals formed | enthalpy of homolysis (eV) |
| --- | --- | --- |
| C-C | [CH]=C + [CH2]C(=O)OCF | 4.173 |
| C-C | [CH2]C=C + O=[C]OCF | 3.413 |
| C-O | C=CC[C]=O + [O]CF | 4.099 |
| C-O | C=CCC([O])=O + [CH2]F | 4.084 |
| C-F | [CH2]OC(=O)CC=C + [F] | 4.991 |
| C-H | [CH]=CCC(=O)OCF + [H] | 4.828 |
| C-H | C=[C]CC(=O)OCF + [H] | 4.738 |
| C-H | C=C[CH]C(=O)OCF + [H] | 3.532 |
| C-H | C=CCC(=O)O[CH]F + [H] | 4.409 |

## CC1OC1CN

| bond | radicals formed | enthalpy of homolysis (eV) |
| --- | --- | --- |
| C-C | [CH3] + NCC1[CH]O1 | 4.189 |
| C-C | CC1[CH]O1 + [CH2]N | 3.868 |
| C-N | [CH2]C1OC1C + [NH2] | 3.631 |
| C-H | [CH2]C1OC1CN + [H] | 4.309 |
| C-H | C[C]1OC1CN + [H] | 4.430 |
| C-H | CC1O[C]1CN + [H] | 4.466 |
| C-H | CC1OC1[CH]N + [H] | 3.848 |
| N-H | CC1OC1C[NH] + [H] | 4.358 |